**Geometry, computed (gas phase, Å, at the energy minimum)**

**CO[C@@]1(B(O)O)[C@@H](S)[C@](C)(O)C[C@@H]2CCCC[C@@H]21, C12H23BO4S**

Rotational constants (GHz): 0.491, 0.393, 0.322

41
C12H23BO4S
H -0.8885 -3.6944 -1.4215
C -0.3681 -0.1451 2.3878
H -2.3266 -2.7682 -1.8830
C 0.5002 -0.8982 1.3791
O 1.2058 0.9773 -1.8062
H -0.8034 -0.8640 3.0852
H 1.2862 0.3770 3.6565
H -2.2556 -3.5607 -0.3050
C -0.3747 -0.9001 -1.4687
C 0.4709 0.8850 3.1314
O -0.4537 2.8639 -0.4983
H -2.5534 -0.4370 -0.4923
C 1.0429 1.8959 2.1468
H -1.1167 -0.6283 -2.2234
H -2.6474 2.2140 -1.0047
O -2.1836 -1.0383 0.1607
O -2.1560 1.3892 -1.0391
H -0.1265 1.3961 3.8878
H 0.2152 2.4762 1.7390
C -1.6687 -3.0300 -1.0530
H 2.7468 0.8007 1.4906
H 0.4964 2.9398 -0.3881
H 1.7866 -0.9819 -2.4466
C 0.6820 1.3560 -3.0698
H -1.2068 0.3414 1.8877
H 0.2859 0.4985 -3.6168
H 1.6966 2.6042 2.6596
C -1.1021 -1.7677 -0.4140
C -0.1716 -2.1108 0.7365
H 1.3446 -1.2894 1.9601
H -0.0968 2.1181 -2.9800
H 1.5138 1.7764 -3.6286
B -0.8377 1.5803 -0.7340
C 0.2438 0.3948 -0.8751
S 0.8684 -1.9471 -2.3252
C 1.1408 0.0303 0.3338
H 1.9374 -0.5494 -0.1425
H 2.1922 1.9279 0.2909
C 1.8400 1.2087 1.0348
H -0.7538 -2.6514 1.4861
H 0.5951 -2.7896 0.3614

**CO[C@@]1(B(O)O)[C@@H]2CCCC[C@@H]2C[C@@](C)(O)[C@@H]1S, C12H23BO4S**

Rotational constants (GHz): 0.451, 0.381, 0.323

41
C12H23BO4S
H 0.4929 -2.1286 -3.4156
H -1.4933 2.7714 0.1446
H 3.4942 2.5540 0.5376
H -2.9154 -1.1883 1.5498
C -0.3472 -1.1220 -1.7001
H 1.7808 0.3680 1.9507
C 0.8570 -0.1672 -1.5254
H 0.7916 -1.0574 3.7224
C 0.0285 -2.3849 -2.4626
H -1.1682 3.6703 -1.3452
C 0.6290 1.0123 -0.5444
H -0.2988 -2.1399 0.1816
H 2.7591 -1.3916 -2.2704
C -0.0228 0.5577 0.7733
B 1.9890 1.8730 -0.4471
C -2.0294 -0.5898 1.7759
C -0.7304 3.0125 -0.5986
C -0.9762 -1.4731 -0.3553
S 2.4067 -1.0156 -1.0369
H -0.8652 -2.3034 2.3843
H 0.0891 3.5418 -0.0995
C -1.1329 -1.3174 2.7730
H 1.2194 -1.1544 1.2991
H 1.6567 2.5741 -2.2018
H 0.7034 -3.0198 -1.8943
H -0.8800 -2.9546 -2.6705
H -1.6756 -1.4874 3.7042
H -0.1263 0.4255 3.5251
H -2.3846 0.3368 2.2378
O 2.7421 1.9733 0.6803
O -0.2836 1.8654 -1.2890
C -1.3039 -0.2369 0.4772
C 0.1377 -0.5176 3.0357
H 1.0469 0.2738 -2.5043
H -1.8900 -2.0459 -0.5462
O -1.2776 -0.3842 -2.5010
C 0.8867 -0.2128 1.7400
H -0.3101 1.4669 1.3123
H -1.9875 -0.9888 -2.7327
H -1.9603 0.3915 -0.1291
O 2.3486 2.6132 -1.5351

**CO[C@@]1(B(O)O)[C@@H]2CCCC[C@H]2C[C@](C)(O)[C@@H]1S, C12H23BO4S**

Rotational constants (GHz): 0.515, 0.358, 0.292

41
C12H23BO4S
H 3.6842 -0.3249 -1.9475
H 0.3438 -1.4214 3.2550
H -2.1119 -1.0900 1.2863
C 1.2257 1.6053 2.4341
C -3.1832 0.6782 0.7116
C -2.1740 0.5681 -1.5810
C -0.9246 -0.1111 -1.0223
C 2.7517 0.1818 -2.1927
S 3.2268 -0.8688 0.8698
H 1.9741 1.0509 0.1781
C 1.5952 -0.3563 -1.3608
H -1.0861 -1.1931 -1.0615
C 1.7829 -0.0231 0.1348
O 0.1407 -2.8651 0.5053
H -1.7729 0.2952 2.3103
H 2.3023 -2.1552 -1.1964
C -0.7072 0.3011 0.4351
H 2.8831 1.2525 -2.0337
C 0.5698 -0.3184 1.0456
O 0.7950 0.2640 2.3520
H 0.4031 -2.5803 -0.3815
H 0.6408 2.2731 1.7981
C -1.9452 -0.0076 1.2772
H -4.0562 0.4310 1.3166
B 0.3061 -1.8824 1.4176
H 4.1752 -0.1895 0.2159
O 1.4998 -1.7680 -1.5708
C -3.4103 0.2751 -0.7406
H -2.0015 1.6503 -1.6044
O 0.1773 -2.2080 2.7253
H -2.3284 0.2508 -2.6149
H -4.2762 0.7964 -1.1515
H -3.6310 -0.7952 -0.7858
H 0.1494 -0.0701 -2.8958
H 2.2852 1.7015 2.1857
C 0.2904 0.2470 -1.8602
H -3.0536 1.7637 0.7690
H 0.4035 1.3360 -1.8693
H 1.0852 1.9056 3.4690
H 2.5426 0.0087 -3.2470
H -0.5714 1.3923 0.4253

**C#CC/C=C(\O)Cc1cccs1, C10H10OS**

Rotational constants (GHz): 2.000, 0.392, 0.377

22
C10H10OS
H 2.8582 3.1913 -3.2348
H -0.7054 -2.8434 -0.5522
H 1.7176 -0.8746 1.5880
C 2.0317 2.9610 -2.6091
C -2.4503 -1.9342 2.1441
H -0.9591 2.4284 -1.6581
H -0.1536 3.1646 -0.2964
C 1.0871 -0.9711 0.7013
O 2.3856 0.7647 -0.1746
H -3.2919 -1.9381 2.8153
C 1.0823 2.7037 -1.9107
H -0.9470 0.5642 -0.1621
C 1.0980 0.3594 -0.0011
S -1.0804 -0.9645 2.4819
C -0.0562 2.3775 -1.0490
H 2.4090 1.5236 -0.7710
C 0.0038 1.0247 -0.3844
C -2.2888 -2.6414 0.9877
C -0.2625 -1.4960 1.0648
H -3.0325 -3.3171 0.5953
C -1.0323 -2.3879 0.3710
H 1.5867 -1.6950 0.0540

**FC(F)(F)C[SiH2]OC(F)(F)F, C3H4F6OSi**

Rotational constants (GHz): 2.296, 0.391, 0.381

15
C3H4F6OSi
H -0.1647 1.9063 0.4019
F 1.5737 1.1559 2.8896
H 1.3976 1.1648 -1.3178
O 1.6090 0.1385 0.9315
H -1.3204 -0.7945 0.1542
Si 0.5472 0.7704 -0.1945
F 0.1031 -0.3573 2.4779
C 1.3732 0.0132 2.2344
F -2.3312 -1.2857 -2.1603
C -0.6340 -0.6040 -0.6703
F -0.6717 -0.1909 -2.9844
C -1.4463 -0.3199 -1.8975
H -0.0653 -1.5170 -0.8489
F -2.1393 0.8244 -1.7737
F 2.1690 -0.9041 2.7577